## Conformers of C=CC[C@H]1O[C@H]1CCO (computed, isolated molecules, atoms numbered as in the SMILES, hydrogens last, from a machine-learned potential, ±0.004 eV)

conformer: shape, relative energy (eV)
- 1: C1-C2-C3-C4 -114°; C2-C3-C4-O5 -156°; O5-C6-C7-C8 -56°; C6-C7-C8-O9 71°; C7-C8-O9-H21 -47°; hydrogen bond O9-H···O5 2.05 Å, 0.000
- 2: C1-C2-C3-C4 10°; C2-C3-C4-O5 -158°; O5-C6-C7-C8 -56°; C6-C7-C8-O9 72°; C7-C8-O9-H21 -48°; hydrogen bond O9-H···O5 2.04 Å, 0.003
- 3: C1-C2-C3-C4 129°; C2-C3-C4-O5 -154°; O5-C6-C7-C8 178°; C6-C7-C8-O9 -54°; C7-C8-O9-H21 -47°, 0.045
- 4: C1-C2-C3-C4 0°; C2-C3-C4-O5 -171°; O5-C6-C7-C8 161°; C6-C7-C8-O9 -79°; C7-C8-O9-H21 62°, 0.053
- 5: C1-C2-C3-C4 -116°; C2-C3-C4-O5 -162°; O5-C6-C7-C8 180°; C6-C7-C8-O9 -64°; C7-C8-O9-H21 178°, 0.061